A relaxed molecule, computed positions (nm). Atoms in the order of the SMILES, hydrogens last

# C#CCC/C=C\P(C)C

atom	x (nm)	y (nm)	z (nm)
C1	-0.3010	-0.1012	-0.3233
C2	-0.2714	-0.0250	-0.2347
C3	-0.2347	0.0646	-0.1252
C4	-0.1757	-0.0099	-0.0045
C5	-0.0501	-0.0831	-0.0396
C6	0.0717	-0.0603	0.0110
P7	0.1122	0.0656	0.1357
C8	0.1981	-0.0428	0.2570
C9	0.2605	0.1372	0.0538
H10	-0.3276	-0.1672	-0.4021
H11	-0.3230	0.1203	-0.0938
H12	-0.1621	0.1376	-0.1616
H13	-0.1566	0.0618	0.0752
H14	-0.2501	-0.0813	0.0316
H15	-0.0611	-0.1607	-0.1149
H16	0.1542	-0.1215	-0.0251
H17	0.2482	0.0191	0.3313
H18	0.2721	-0.1069	0.2086
H19	0.1251	-0.1053	0.3082
H20	0.3116	0.2035	0.1234
H21	0.3300	0.0596	0.0213
H22	0.2297	0.1957	-0.0327